Bond dissociation enthalpy by substituent, calculated (gas phase, 298.15 K, ±0.5 kcal/mol)

substituent: molecule; product; bond dissociation enthalpy (kcal/mol)
- cyanomethyl: N#CCC(=O)CC(O)CC#N; N#CCC(=O)[CH]C(O)CC#N + [H]; 94.5
- 2-furyl: N#CCC(=O)CC(O)c1ccco1; N#CCC(=O)[CH]C(O)c1ccco1 + [H]; 94.2
- ethynyl: C#CC(O)CC(=O)CC#N; C#CC(O)[CH]C(=O)CC#N + [H]; 94.3
- chloro: N#CCC(=O)CC(O)Cl; N#CCC(=O)[CH]C(O)Cl + [H]; 93.2
- carbamoyl: N#CCC(=O)CC(O)C(N)=O; N#CCC(=O)[CH]C(O)C(N)=O + [H]; 92.6
- H: N#CCC(=O)CCO; N#CCC(=O)[CH]CO + [H]; 93.2